## Computed conformers (gas phase, atoms numbered as in the SMILES, hydrogens last, machine-learned potential, ±0.004 eV)

### N[C@@H]1CC[C@H](Cl)CC1

conformer,shape,ΔE (eV)
1,H9-N1-C2-C3 61°; N1 on C2 equatorial; Cl6 on C5 axial,0.000
2,H9-N1-C2-C3 -61°; N1 on C2 equatorial; Cl6 on C5 axial,0.005
3,H9-N1-C2-C3 -179°; N1 on C2 axial; Cl6 on C5 equatorial,0.010
4,H9-N1-C2-C3 64°; N1 on C2 axial; Cl6 on C5 equatorial,0.046
5,H9-N1-C2-C3 -69°,0.245

### C#Cc1cccc2ccc(NS(=O)(=O)[C@H]3CCCO3)c(CCO)c12

conformer,shape,ΔE (eV)
1,C9-C10-N11-S12 -57°; C10-N11-S12-O13 47°; N11-S12-C15-C16 180°; C10-C20-C21-C22 -113°; C20-C21-C22-O23 65°; hydrogen bond O23-H···O19 1.88 Å,0.000
2,C9-C10-N11-S12 -57°; C10-N11-S12-O13 40°; N11-S12-C15-C16 63°; C10-C20-C21-C22 90°; C20-C21-C22-O23 -75°; hydrogen bond N11-H···O23 1.92 Å,0.053
3,C9-C10-N11-S12 -92°; C10-N11-S12-O13 164°; N11-S12-C15-C16 -174°; C10-C20-C21-C22 -111°; C20-C21-C22-O23 56°; hydrogen bond O23-H···O14 1.84 Å,0.171
4,C9-C10-N11-S12 52°; C10-N11-S12-O13 172°; N11-S12-C15-C16 -80°; C10-C20-C21-C22 -87°; C20-C21-C22-O23 -176°,0.172

### CSCOC(=O)OCC(=O)O

conformer,shape,ΔE (eV)
1,C1-S2-C3-O4 -69°; S2-C3-O4-C5 -179°; C3-O4-C5-O6 3°; O4-C5-O7-C8 175°; C5-O7-C8-C9 -73°,0.000
2,C1-S2-C3-O4 69°; S2-C3-O4-C5 178°; C3-O4-C5-O6 -2°; O4-C5-O7-C8 -179°; C5-O7-C8-C9 71°,0.043
3,C1-S2-C3-O4 -70°; S2-C3-O4-C5 -179°; C3-O4-C5-O6 1°; O4-C5-O7-C8 -178°; C5-O7-C8-C9 72°,0.047
4,C1-S2-C3-O4 74°; S2-C3-O4-C5 -104°; C3-O4-C5-O6 -7°; O4-C5-O7-C8 -13°; C5-O7-C8-C9 -68°,0.054
5,C1-S2-C3-O4 68°; S2-C3-O4-C5 177°; C3-O4-C5-O6 -2°; O4-C5-O7-C8 180°; C5-O7-C8-C9 175°,0.104

### C#C[SiH2]OCCC#N

conformer,shape,ΔE (eV)
1,C2-Si3-O4-C5 57°; Si3-O4-C5-C6 -177°; O4-C5-C6-C7 -179°,0.000
2,C2-Si3-O4-C5 -61°; Si3-O4-C5-C6 -168°; O4-C5-C6-C7 64°,0.014
3,C2-Si3-O4-C5 -52°; Si3-O4-C5-C6 153°; O4-C5-C6-C7 -65°,0.021
4,C2-Si3-O4-C5 53°; Si3-O4-C5-C6 -170°; O4-C5-C6-C7 65°,0.021
5,C2-Si3-O4-C5 -180°; Si3-O4-C5-C6 180°; O4-C5-C6-C7 -180°,0.051

### C#CCc1cccc(CB(O)O)c1

conformer,shape,ΔE (eV)
1,C2-C3-C4-C5 -170°; C7-C8-C9-B10 -78°; C8-C9-B10-O11 6°; C9-B10-O11-H22 -1°; C9-B10-O12-H23 -179°,0.000
2,C2-C3-C4-C5 96°; C7-C8-C9-B10 90°; C8-C9-B10-O11 -1°; C9-B10-O11-H22 0°; C9-B10-O12-H23 180°,0.024
3,C2-C3-C4-C5 98°; C7-C8-C9-B10 87°; C8-C9-B10-O11 -1°; C9-B10-O11-H22 0°; C9-B10-O12-H23 0°,0.119

### CC(=O)N[C@@H]1CC[C@H](Cl)CC1

conformer,shape,ΔE (eV)
1,C1-C2-N4-C5 175°; C2-N4-C5-C6 -80°; N4 on C5 equatorial; Cl9 on C8 axial,0.000
2,C1-C2-N4-C5 178°; C2-N4-C5-C6 -78°; N4 on C5 axial; Cl9 on C8 equatorial,0.040
3,C1-C2-N4-C5 177°; C2-N4-C5-C6 64°; N4 on C5 equatorial; Cl9 on C8 axial,0.123
4,C1-C2-N4-C5 -13°; C2-N4-C5-C6 -85°; N4 on C5 equatorial; Cl9 on C8 axial,0.130
5,C1-C2-N4-C5 -10°; C2-N4-C5-C6 61°; N4 on C5 equatorial; Cl9 on C8 axial,0.269